## Bond dissociation enthalpies (computed, isolated molecules, 298.15 K, ±1.8 kJ/mol)

### OCC1CCCC(O)O1

bond: radicals formed; bond dissociation enthalpy (kJ/mol)
C-C: [CH2]O + OC1CCC[CH]O1; 365
C-H: OCC1CCC[C](O)O1 + [H]; 397
C-H: O[CH]C1CCCC(O)O1 + [H]; 403
C-O: [OH] + [CH2]C1CCCC(O)O1; 404
C-H: OC[C]1CCCC(O)O1 + [H]; 405
C-O: OCC1CCC[CH]O1 + [OH]; 418
C-H: OCC1C[CH]CC(O)O1 + [H]; 418
C-H: OCC1[CH]CCC(O)O1 + [H]; 422
C-H: OCC1CC[CH]C(O)O1 + [H]; 425
O-H: [O]C1CCCC(CO)O1 + [H]; 443
O-H: [O]CC1CCCC(O)O1 + [H]; 446

### CC(F)[Si](C)(C)C

C-Si: C[CH]F + C[Si](C)C; 356
C-C: [CH3] + C[Si](C)(C)[CH]F; 360
C-H: C[C](F)[Si](C)(C)C + [H]; 386
C-Si: CC(F)[Si](C)C + [CH3]; 388
C-H: [CH2]C(F)[Si](C)(C)C + [H]; 418
C-H: [CH2][Si](C)(C)C(C)F + [H]; 424
C-F: C[CH][Si](C)(C)C + [F]; 448

### C=CC(=C)CCO

C-C: [CH2]C(=C)C=C + [CH2]O; 318
C-H: C=CC(=C)[CH]CO + [H]; 380
C-C: C=[C]C=C + [CH2]CO; 387
C-H: C=CC(=C)C[CH]O + [H]; 397
C-O: [CH2]CC(=C)C=C + [OH]; 399
C-H: C=[C]C(=C)CCO + [H]; 426
O-H: C=CC(=C)CC[O] + [H]; 443
C-H: [CH]=CC(=C)CCO + [H]; 468
C-H: [CH]=C(C=C)CCO + [H]; 471
C-C: [CH]=C + C=[C]CCO; 472

### OCC(O)CCCl

C-Cl: [CH2]CC(O)CO + [Cl]; 356
C-C: [CH2]O + O[CH]CCCl; 356
C-C: O[CH]CO + [CH2]CCl; 361
C-C: [CH2]C(O)CO + [CH2]Cl; 374
C-H: OC[C](O)CCCl + [H]; 393
C-H: O[CH]C(O)CCCl + [H]; 397
C-O: [OH] + [CH2]C(O)CCCl; 402
C-H: OCC(O)C[CH]Cl + [H]; 409
C-O: OC[CH]CCCl + [OH]; 410
C-H: OCC(O)[CH]CCl + [H]; 413
O-H: [O]CC(O)CCCl + [H]; 442
O-H: [O]C(CO)CCCl + [H]; 449

### N#CC1=NCCO1

C-H: N#CC1=N[CH]CO1 + [H]; 350
C-H: N#CC1=NC[CH]O1 + [H]; 402
C-C: [C]#N + [C]1=NCCO1; 538

### N#CC(O)CCF

C-C: N#C[CH]O + [CH2]CF; 333
C-O: N#C[CH]CCF + [OH]; 358
C-H: N#C[C](O)CCF + [H]; 361
C-C: [CH2]C(O)C#N + [CH2]F; 394
C-H: N#CC(O)C[CH]F + [H]; 420
C-H: N#CC(O)[CH]CF + [H]; 427
O-H: N#CC([O])CCF + [H]; 453
C-C: [C]#N + O[CH]CCF; 471
C-F: [CH2]CC(O)C#N + [F]; 472

### CCCC=[N+]=[N-]

C-C: [CH2]C + [CH2]C=[N+]=[N-]; 296
C-H: CC[CH]C=[N+]=[N-] + [H]; 309
C-C: [CH2]CC + [CH]=[N+]=[N-]; 360
C-C: [CH3] + [CH2]CC=[N+]=[N-]; 377
C-H: CCC[C]=[N+]=[N-] + [H]; 400
C-H: C[CH]CC=[N+]=[N-] + [H]; 415
C-H: [CH2]CCC=[N+]=[N-] + [H]; 425

### COC(=O)CCCC=O

C-C: [CH2]CC(=O)OC + [CH2]C=O; 350
C-C: [CH2]CCC(=O)OC + [CH]=O; 355
C-C: [CH2]C(=O)OC + [CH2]CC=O; 362
C-O: [CH3] + [O]C(=O)CCCC=O; 368
C-H: COC(=O)CCC[C]=O + [H]; 374
C-H: COC(=O)CC[CH]C=O + [H]; 381
C-H: COC(=O)[CH]CCC=O + [H]; 395
C-C: CO[C]=O + [CH2]CCC=O; 396
C-H: [CH2]OC(=O)CCCC=O + [H]; 416
C-H: COC(=O)C[CH]CC=O + [H]; 420
C-O: C[O] + O=[C]CCCC=O; 421